**Calculated bond dissociation enthalpy by substituent (isolated molecules, 298.15 K, machine-learned potential, ±2 kJ/mol)**

substituent: molecule | product | bond dissociation enthalpy (kJ/mol)
phenyl: C#CCCC(C)c1ccccc1 | C#C[CH]CC(C)c1ccccc1 + [H] | 376
dimethylamino: C#CCCC(C)N(C)C | C#C[CH]CC(C)N(C)C + [H] | 374
methylthio: C#CCCC(C)SC | C#C[CH]CC(C)SC + [H] | 374
ethyl: C#CCCC(C)CC | C#C[CH]CC(C)CC + [H] | 372
nitro: C#CCCC(C)[N+](=O)[O-] | C#C[CH]CC(C)[N+](=O)[O-] + [H] | 375
vinyl: C#CCCC(C)C=C | C#C[CH]CC(C)C=C + [H] | 375
cyclopropyl: C#CCCC(C)C1CC1 | C#C[CH]CC(C)C1CC1 + [H] | 374
aminomethyl: C#CCCC(C)CN | C#C[CH]CC(C)CN + [H] | 369
carboxy: C#CCCC(C)C(=O)O | C#C[CH]CC(C)C(=O)O + [H] | 375
H: C#CCCCC | C#C[CH]CCC + [H] | 374
carbamoyl: C#CCCC(C)C(N)=O | C#C[CH]CC(C)C(N)=O + [H] | 377
fluoro: C#CCCC(C)F | C#C[CH]CC(C)F + [H] | 375
formyl: C#CCCC(C)C=O | C#C[CH]CC(C)C=O + [H] | 374
benzyl: C#CCCC(C)Cc1ccccc1 | C#C[CH]CC(C)Cc1ccccc1 + [H] | 371
isopropyl: C#CCCC(C)C(C)C | C#C[CH]CC(C)C(C)C + [H] | 370
hydroxymethyl: C#CCCC(C)CO | C#C[CH]CC(C)CO + [H] | 369
chloro: C#CCCC(C)Cl | C#C[CH]CC(C)Cl + [H] | 377
methylsulfonyl: C#CCCC(C)S(C)(=O)=O | C#C[CH]CC(C)S(C)(=O)=O + [H] | 372
nitrosooxy: C#CCCC(C)ON=O | C#C[CH]CC(C)ON=O + [H] | 376
methoxycarbonyl: C#CCCC(C)C(=O)OC | C#C[CH]CC(C)C(=O)OC + [H] | 374
bromo: C#CCCC(C)Br | C#C[CH]CC(C)Br + [H] | 377
dimethoxyphosphoryloxy: C#CCCC(C)OP(=O)(OC)OC | C#C[CH]CC(C)OP(=O)(OC)OC + [H] | 370
nitrooxy: C#CCCC(C)O[N+](=O)[O-] | C#C[CH]CC(C)O[N+](=O)[O-] + [H] | 377
trifluoromethyl: C#CCCC(C)C(F)(F)F | C#C[CH]CC(C)C(F)(F)F + [H] | 372
cyano: C#CCCC(C)C#N | C#C[CH]CC(C)C#N + [H] | 376
phosphono: C#CCCC(C)P(=O)(O)O | C#C[CH]CC(C)P(=O)(O)O + [H] | 373
methylperoxy: C#CCCC(C)OOC | C#C[CH]CC(C)OOC + [H] | 376
acetyl: C#CCCC(C)C(C)=O | C#C[CH]CC(C)C(C)=O + [H] | 374
mercapto: C#CCCC(C)S | C#C[CH]CC(C)S + [H] | 376
tert-butyl: C#CCCC(C)C(C)(C)C | C#C[CH]CC(C)C(C)(C)C + [H] | 369
acetoxy: C#CCCC(C)OC(C)=O | C#C[CH]CC(C)OC(C)=O + [H] | 376
methyl: C#CCCC(C)C | C#C[CH]CC(C)C + [H] | 371
methoxy: C#CCCC(C)OC | C#C[CH]CC(C)OC + [H] | 376
amino: C#CCCC(C)N | C#C[CH]CC(C)N + [H] | 371
acetamido: C#CCCC(C)NC(C)=O | C#C[CH]CC(C)NC(C)=O + [H] | 371
hydroxy: C#CCCC(C)O | C#C[CH]CC(C)O + [H] | 373
ethynyl: C#CCCC(C)C#C | C#C[CH]CC(C)C#C + [H] | 373

2-hydroxyethyl: O=CCC(CCO)N=O | O=CC[CH]CCO + [N]=O | 164
4-pyridyl: O=CCC(N=O)c1ccncc1 | O=CC[CH]c1ccncc1 + [N]=O | 115
4-nitrophenyl: O=CCC(N=O)c1ccc([N+](=O)[O-])cc1 | O=CC[CH]c1ccc([N+](=O)[O-])cc1 + [N]=O | 109
H: O=CCCN=O | [CH2]CC=O + [N]=O | 168
2-thienyl: O=CCC(N=O)c1cccs1 | O=CC[CH]c1cccs1 + [N]=O | 102
cyano: N#CC(CC=O)N=O | N#C[CH]CC=O + [N]=O | 117